Computed conformers (gas phase, atoms numbered as in the SMILES, hydrogens last, ±0.004 eV):

O=C(O)[C@@H]1CCC[C@@H]2CCN[C@]21[N+](=O)[O-]:

conformer,shape,relative energy (eV)
1,O1-C2-O3-H16 0°; O1-C2-C4-C5 137°; N11-C12-N13-O14 -16°; C2 on C4 equatorial; C9 on C8 equatorial; N11 on C12 equatorial; N13 on C12 axial,0.000
2,O1-C2-O3-H16 3°; O1-C2-C4-C5 9°; N11-C12-N13-O14 39°; C2 on C4 equatorial; C9 on C8 equatorial; N11 on C12 equatorial; N13 on C12 axial,0.084
3,O1-C2-O3-H16 -3°; O1-C2-C4-C5 -161°; N11-C12-N13-O14 -144°; C2 on C4 equatorial; C9 on C8 equatorial; N11 on C12 equatorial; N13 on C12 axial,0.112
4,O1-C2-O3-H16 -3°; O1-C2-C4-C5 176°; N11-C12-N13-O14 92°; C2 on C4 equatorial; C9 on C8 equatorial; N11 on C12 equatorial; N13 on C12 axial; hydrogen bond N11-H···O1 2.21 Å,0.136
5,O1-C2-O3-H16 176°; O1-C2-C4-C5 8°; N11-C12-N13-O14 29°; C2 on C4 equatorial; C9 on C8 equatorial; N11 on C12 equatorial; N13 on C12 axial; hydrogen bond O3-H···N11 2.13 Å; hydrogen bond N11-H···O14 2.09 Å,0.217

O=C(O)[C@@H]1CCC[C@H]2CCN[C@@]21[N+](=O)[O-]:

conformer,shape,relative energy (eV)
1,O1-C2-O3-H16 177°; O1-C2-C4-C5 -29°; N11-C12-N13-O14 -54°; C2 on C4 axial; C9 on C8 equatorial; N11 on C12 equatorial; N13 on C12 axial; hydrogen bond O3-H···N11 1.76 Å,0.000
2,O1-C2-O3-H16 0°; O1-C2-C4-C5 16°; N11-C12-N13-O14 87°; C2 on C4 axial; C9 on C8 equatorial; N11 on C12 equatorial; N13 on C12 axial,0.156
3,O1-C2-O3-H16 1°; O1-C2-C4-C5 135°; N11-C12-N13-O14 85°; C2 on C4 axial; C9 on C8 equatorial; N11 on C12 equatorial; N13 on C12 axial; hydrogen bond N11-H···O1 2.13 Å,0.157